## Reaction energies (computed, gas phase, 298.15 K, machine-learned potential, ±0.7 kcal/mol)

| reaction | type | ΔH (kcal/mol) | ΔG (kcal/mol) |
| --- | --- | --- | --- |
| C#CC1CC(=O)N(NC(C)=O)C1 + C → C#CC1CC(=O)N(NC=O)C1 + CC | exchange of groups with methane | 9.9 | 9.6 |
| C#CC1CC(=O)N(NC(C)=O)C1 + [H][H] → C=CC1CC(=O)N(NC(C)=O)C1 | hydrogenation of the C#C bond to C=C | -41.6 | -32.8 |
| C#CC1CC(=O)N(NC(C)=O)C1 + ClCl → C#CC1CN(NC(C)=O)C(=O)C1Cl + Cl | chlorination of a saturated carbon | -25.8 | -25.3 |
| C#CC1CC(=O)N(NC(C)=O)C1 + C → C#C + CC(=O)NN1CC(C)CC1=O | exchange of groups with methane | 5.2 | 5.2 |
| C#CC1CC(=O)N(NC(C)=O)C1 + ClCl → C#CC1(Cl)CC(=O)N(NC(C)=O)C1 + Cl | chlorination of a saturated carbon | -27.1 | -26.3 |
| C#CC1CC(=O)N(NC(C)=O)C1 + O → C#CC1CC(=O)N(N)C1 + CC(=O)O | hydrolysis of the C(=O)-N bond | 1.8 | 0.1 |
| C#CC1CC(=O)N(O)C1 + ClCl → C#CC1(Cl)CC(=O)N(O)C1 + Cl | chlorination of a saturated carbon | -25.7 | -25.1 |
| C#CC1CC(=O)N(O)C1 + ClCl → C#CC1CC(=O)N(O)C1Cl + Cl | chlorination of a saturated carbon | -29.9 | -29.2 |
| C#CC1CC(=O)N(O)C1 + C → C#C + CC1CC(=O)N(O)C1 | exchange of groups with methane | 5.1 | 5.3 |
| C#CC1CC(=O)N(O)C1 + [H][H] → C=CC1CC(=O)N(O)C1 | hydrogenation of the C#C bond to C=C | -41.5 | -32.7 |